Enthalpies of homolysis (calculated, isolated molecules, 298.15 K, ±2 kJ/mol)

CS(=O)(=O)c1ccccc1S(C)(=O)=O:

| bond | radicals formed | enthalpy of homolysis (kJ/mol) |
| --- | --- | --- |
| C-S | [CH3] + CS(=O)(=O)c1ccccc1[S](=O)=O | 303.9 |
| C-S | C[S](=O)=O + CS(=O)(=O)c1[c]cccc1 | 339.3 |
| C-H | [CH2]S(=O)(=O)c1ccccc1S(C)(=O)=O + [H] | 435.5 |
| C-H | CS(=O)(=O)c1[c]cccc1S(C)(=O)=O + [H] | 479.3 |
| C-H | CS(=O)(=O)c1c[c]ccc1S(C)(=O)=O + [H] | 474.7 |

CS(=O)(=O)c1ccccc1[N+](=O)[O-]:

| bond | radicals formed | enthalpy of homolysis (kJ/mol) |
| --- | --- | --- |
| C-S | [CH3] + O=[N+]([O-])c1ccccc1[S](=O)=O | 303.0 |
| C-S | C[S](=O)=O + O=[N+]([O-])c1[c]cccc1 | 326.3 |
| C-H | [CH2]S(=O)(=O)c1ccccc1[N+](=O)[O-] + [H] | 436.0 |
| C-H | CS(=O)(=O)c1[c]cccc1[N+](=O)[O-] + [H] | 481.9 |
| C-H | CS(=O)(=O)c1c[c]ccc1[N+](=O)[O-] + [H] | 476.5 |
| C-H | CS(=O)(=O)c1cc[c]cc1[N+](=O)[O-] + [H] | 476.3 |
| C-H | CS(=O)(=O)c1ccc[c]c1[N+](=O)[O-] + [H] | 483.8 |
| C-N | CS(=O)(=O)c1[c]cccc1 + O=[N+][O-] | 282.4 |

CSc1ccccc1Br:

| bond | radicals formed | enthalpy of homolysis (kJ/mol) |
| --- | --- | --- |
| C-S | [CH3] + [S]c1ccccc1Br | 283.5 |
| C-S | C[S] + Brc1[c]cccc1 | 359.3 |
| C-Br | CSc1[c]cccc1 + [Br] | 334.2 |
| C-H | [CH2]Sc1ccccc1Br + [H] | 398.1 |
| C-H | CSc1[c]cccc1Br + [H] | 473.0 |
| C-H | CSc1c[c]ccc1Br + [H] | 473.5 |
| C-H | CSc1cc[c]cc1Br + [H] | 472.8 |
| C-H | CSc1ccc[c]c1Br + [H] | 474.6 |

CSc1ccccc1C:

| bond | radicals formed | enthalpy of homolysis (kJ/mol) |
| --- | --- | --- |
| C-S | [CH3] + Cc1ccccc1[S] | 274.9 |
| C-S | C[S] + Cc1[c]cccc1 | 356.5 |
| C-C | CSc1[c]cccc1 + [CH3] | 425.9 |
| C-H | [CH2]Sc1ccccc1C + [H] | 387.5 |
| C-H | CSc1[c]cccc1C + [H] | 472.8 |
| C-H | CSc1c[c]ccc1C + [H] | 472.1 |
| C-H | CSc1cc[c]cc1C + [H] | 471.2 |
| C-H | CSc1ccc[c]c1C + [H] | 469.5 |
| C-H | [CH2]c1ccccc1SC + [H] | 373.3 |

CSc1ccccc1C#N:

| bond | radicals formed | enthalpy of homolysis (kJ/mol) |
| --- | --- | --- |
| C-S | [CH3] + N#Cc1ccccc1[S] | 287.7 |
| C-S | C[S] + N#Cc1[c]cccc1 | 363.7 |
| C-C | CSc1[c]cccc1 + [C]#N | 552.3 |
| C-H | [CH2]Sc1ccccc1C#N + [H] | 398.9 |
| C-H | CSc1[c]cccc1C#N + [H] | 476.7 |
| C-H | CSc1c[c]ccc1C#N + [H] | 472.6 |
| C-H | CSc1cc[c]cc1C#N + [H] | 475.6 |
| C-H | CSc1ccc[c]c1C#N + [H] | 477.6 |

CSc1ccccc1C(C)=O:

| bond | radicals formed | enthalpy of homolysis (kJ/mol) |
| --- | --- | --- |
| C-S | [CH3] + CC(=O)c1ccccc1[S] | 271.6 |
| C-S | C[S] + CC(=O)c1[c]cccc1 | 338.0 |
| C-C | CSc1[c]cccc1 + C[C]=O | 387.6 |
| C-C | CSc1ccccc1[C]=O + [CH3] | 344.9 |
| C-H | [CH2]Sc1ccccc1C(C)=O + [H] | 392.4 |
| C-H | CSc1[c]cccc1C(C)=O + [H] | 463.2 |
| C-H | CSc1c[c]ccc1C(C)=O + [H] | 469.7 |
| C-H | CSc1cc[c]cc1C(C)=O + [H] | 472.9 |
| C-H | CSc1ccc[c]c1C(C)=O + [H] | 468.8 |
| C-H | [CH2]C(=O)c1ccccc1SC + [H] | 394.5 |

CSc1ccccc1C(F)(F)F:

| bond | radicals formed | enthalpy of homolysis (kJ/mol) |
| --- | --- | --- |
| C-S | [CH3] + FC(F)(F)c1ccccc1[S] | 285.0 |
| C-S | C[S] + FC(F)(F)c1[c]cccc1 | 352.0 |
| C-C | CSc1[c]cccc1 + F[C](F)F | 445.5 |
| C-F | CSc1ccccc1[C](F)F + [F] | 495.1 |
| C-H | [CH2]Sc1ccccc1C(F)(F)F + [H] | 390.9 |
| C-H | CSc1[c]cccc1C(F)(F)F + [H] | 475.2 |
| C-H | CSc1c[c]ccc1C(F)(F)F + [H] | 472.4 |
| C-H | CSc1cc[c]cc1C(F)(F)F + [H] | 474.6 |
| C-H | CSc1ccc[c]c1C(F)(F)F + [H] | 475.2 |

CSc1ccccc1C(N)=O:

| bond | radicals formed | enthalpy of homolysis (kJ/mol) |
| --- | --- | --- |
| C-S | [CH3] + NC(=O)c1ccccc1[S] | 282.5 |
| C-S | C[S] + NC(=O)c1[c]cccc1 | 347.9 |
| C-C | CSc1[c]cccc1 + N[C]=O | 413.0 |
| C-N | CSc1ccccc1[C]=O + [NH2] | 413.6 |
| C-H | [CH2]Sc1ccccc1C(N)=O + [H] | 398.6 |
| C-H | CSc1[c]cccc1C(N)=O + [H] | 473.5 |
| C-H | CSc1c[c]ccc1C(N)=O + [H] | 472.2 |
| C-H | CSc1cc[c]cc1C(N)=O + [H] | 473.1 |
| C-H | CSc1ccc[c]c1C(N)=O + [H] | 476.8 |
| N-H | CSc1ccccc1C([NH])=O + [H] | 458.9 |